Calculated bond strengths (isolated molecules, 298.15 K, some bonds left out, machine-learned potential, ±0.5 kcal/mol)

N#CCOC(=O)C(N)[N+](=O)[O-]

bond  radicals formed                                     bond dissociation enthalpy (kcal/mol)
C-C   N#CCO[C]=O + N[CH][N+](=O)[O-]                      74.5
C-O   [CH2]C#N + NC(C([O])=O)[N+](=O)[O-]                 79.3
C-H   N#CCOC(=O)[C](N)[N+](=O)[O-] + hydrogen atom, [H]   81.3
C-N   N#CCOC(=O)[CH][N+](=O)[O-] + amino radical, [NH2]   90.7
C-H   N#C[CH]OC(=O)C(N)[N+](=O)[O-] + hydrogen atom, [H]  91.8
C-O   N#CC[O] + NC([C]=O)[N+](=O)[O-]                     100.9
N-H   N#CCOC(=O)C([NH])[N+](=O)[O-] + hydrogen atom, [H]  106.2
C-C   [C]#N + [CH2]OC(=O)C(N)[N+](=O)[O-]                 113.7

COC(=O)c1cccc(N(C)C)c1C(=O)O

bond  radicals formed                                        bond dissociation enthalpy (kcal/mol)
C-N   C[N]c1cccc(C(=O)OC)c1C(=O)O + methyl radical, [CH3]    67.7
C-O   methyl radical, [CH3] + CN(C)c1cccc(C([O])=O)c1C(=O)O  89.0
C-O   methoxy radical, C[O] + CN(C)c1cccc([C]=O)c1C(=O)O     93.4
C-H   [CH2]N(C)c1cccc(C(=O)OC)c1C(=O)O + hydrogen atom, [H]  93.5
C-N   COC(=O)c1ccc[c]c1C(=O)O + C[N]C                        94.8
C-C   COC(=O)c1[c]c(N(C)C)ccc1 + O=[C]O                      98.9
C-H   [CH2]OC(=O)c1cccc(N(C)C)c1C(=O)O + hydrogen atom, [H]  100.1
C-O   COC(=O)c1cccc(N(C)C)c1[C]=O + hydroxyl radical, [OH]   102.9
C-C   CO[C]=O + CN(C)c1ccc[c]c1C(=O)O                        103.6
O-H   COC(=O)c1cccc(N(C)C)c1C([O])=O + hydrogen atom, [H]    103.8
C-H   COC(=O)c1cc[c]c(N(C)C)c1C(=O)O + hydrogen atom, [H]    112.5
C-H   COC(=O)c1c[c]cc(N(C)C)c1C(=O)O + hydrogen atom, [H]    113.0
C-H   COC(=O)c1[c]ccc(N(C)C)c1C(=O)O + hydrogen atom, [H]    114.3

OCCCCl

bond  radicals formed                     bond dissociation enthalpy (kcal/mol)
C-Cl  [CH2]CCO + chlorine atom, [Cl]      85.8
C-C   [CH2]O + [CH2]CCl                   87.0
C-C   [CH2]CO + [CH2]Cl                   89.6
C-H   O[CH]CCCl + hydrogen atom, [H]      95.0
C-O   hydroxyl radical, [OH] + [CH2]CCCl  95.1
C-H   OCC[CH]Cl + hydrogen atom, [H]      98.3
C-H   OC[CH]CCl + hydrogen atom, [H]      99.6
O-H   [O]CCCCl + hydrogen atom, [H]       105.2

C#CC1CC(C=O)OC1=O

bond  radicals formed                            bond dissociation enthalpy (kcal/mol)
C-C   C#CC1C[CH]OC1=O + formyl radical, [CH]=O   79.4
C-H   C#C[C]1CC(C=O)OC1=O + hydrogen atom, [H]   83.5
C-H   C#CC1C[C](C=O)OC1=O + hydrogen atom, [H]   84.3
C-H   C#CC1CC([C]=O)OC1=O + hydrogen atom, [H]   90.7
C-H   C#CC1[CH]C(C=O)OC1=O + hydrogen atom, [H]  100.2
C-C   [C]#C + O=CC1C[CH]C(=O)O1                  116.4
C-H   [C]#CC1CC(C=O)OC1=O + hydrogen atom, [H]   134.1